Computed reaction enthalpies from bond strengths (gas phase, 298.15 K, bond dissociation enthalpies in kcal/mol, from a machine-learned potential, ±0.6 kcal/mol)

COC(=O)C1CCCC([N+](=O)[O-])N1 + hydrogen, [H][H] → COC(=O)C1CCCCN1 + O=[NH+][O-]: ΔH 0.9 kcal/mol
  broken: C-N in COC(=O)C1CCCC([N+](=O)[O-])N1 59.2, H-H in hydrogen, [H][H] 104.1
  formed: C-H in COC(=O)C1CCCCN1 92.0, N-H in O=[NH+][O-] 70.4

COC(=O)C1CCCC(c2ccccc2)N1 + chlorine, ClCl → COC(=O)C1CCCC(c2ccccc2Cl)N1 + hydrogen chloride, Cl: ΔH -29.7 kcal/mol
  broken: C-H in COC(=O)C1CCCC(c2ccccc2)N1 112.5, Cl-Cl in chlorine, ClCl 57.8
  formed: C-Cl in COC(=O)C1CCCC(c2ccccc2Cl)N1 97.0, H-Cl in hydrogen chloride, Cl 103.0

COC1CCCC(C(C)(C)C)N1 + hydrogen, [H][H] → CC(C)(C)C1CCCC(O)N1 + methane, C: ΔH -23.5 kcal/mol
  broken: O-C in COC1CCCC(C(C)(C)C)N1 83.0, H-H in hydrogen, [H][H] 104.1
  formed: O-H in CC(C)(C)C1CCCC(O)N1 105.9, C-H in methane, C 104.7

COC1CCCC(C(C)=O)N1 + hydrogen sulfide, S → CC(=O)C1CCCC(S)N1 + methanol, CO: ΔH 0.1 kcal/mol
  broken: C-O in COC1CCCC(C(C)=O)N1 82.6, S-H in hydrogen sulfide, S 90.9
  formed: C-S in CC(=O)C1CCCC(S)N1 68.7, O-H in methanol, CO 104.7